## Computed bond dissociation enthalpy by substituent (isolated molecules, 298.15 K, from a machine-learned potential, ±0.5 kcal/mol)

substituent: molecule, product, bond dissociation enthalpy (kcal/mol)
- formyl: O=CN1CC(S)CC1=O, O=CN1C[C](S)CC1=O + [H], 92.2
- carbamoyl: NC(=O)N1CC(S)CC1=O, NC(=O)N1C[C](S)CC1=O + [H], 92.2
- acetoxy: CC(=O)ON1CC(S)CC1=O, CC(=O)ON1C[C](S)CC1=O + [H], 92.3
- methyl: CN1CC(S)CC1=O, CN1C[C](S)CC1=O + [H], 92.4
- methoxycarbonyl: COC(=O)N1CC(S)CC1=O, COC(=O)N1C[C](S)CC1=O + [H], 92.5
- cyano: N#CN1CC(S)CC1=O, N#CN1C[C](S)CC1=O + [H], 92.6
- aminomethyl: NCN1CC(S)CC1=O, NCN1C[C](S)CC1=O + [H], 92.6
- ethyl: CCN1CC(S)CC1=O, CCN1C[C](S)CC1=O + [H], 92.6
- methylthio: CSN1CC(S)CC1=O, CSN1C[C](S)CC1=O + [H], 92.6
- mercapto: O=C1CC(S)CN1S, O=C1C[C](S)CN1S + [H], 92.7
- methylsulfonyl: CS(=O)(=O)N1CC(S)CC1=O, CS(=O)(=O)N1C[C](S)CC1=O + [H], 92.7
- hydroxymethyl: O=C1CC(S)CN1CO, O=C1C[C](S)CN1CO + [H], 92.7
- trifluoromethyl: O=C1CC(S)CN1C(F)(F)F, O=C1C[C](S)CN1C(F)(F)F + [H], 92.8
- benzyl: O=C1CC(S)CN1Cc1ccccc1, O=C1C[C](S)CN1Cc1ccccc1 + [H], 92.9
- tert-butyl: CC(C)(C)N1CC(S)CC1=O, CC(C)(C)N1C[C](S)CC1=O + [H], 92.9
- acetamido: CC(=O)NN1CC(S)CC1=O, CC(=O)NN1C[C](S)CC1=O + [H], 92.9
- nitro: O=C1CC(S)CN1[N+](=O)[O-], O=C1C[C](S)CN1[N+](=O)[O-] + [H], 92.9
- methoxy: CON1CC(S)CC1=O, CON1C[C](S)CC1=O + [H], 93.2
- hydroxy: O=C1CC(S)CN1O, O=C1C[C](S)CN1O + [H], 93.2
- chloro: O=C1CC(S)CN1Cl, O=C1C[C](S)CN1Cl + [H], 93.2

- 2-oxopropyl: CC(=O)CC(Br)CCc1cccs1, CC(=O)CC(Br)[CH]Cc1cccs1 + [H], 95.7
- H: BrCCCc1cccs1, BrC[CH]Cc1cccs1 + [H], 96.7
- fluoromethyl: FCC(Br)CCc1cccs1, FCC(Br)[CH]Cc1cccs1 + [H], 97.3
- 4-fluorophenyl: Fc1ccc(C(Br)CCc2cccs2)cc1, Fc1ccc(C(Br)[CH]Cc2cccs2)cc1 + [H], 97.3
- phenoxy: BrC(CCc1cccs1)Oc1ccccc1, BrC([CH]Cc1cccs1)Oc1ccccc1 + [H], 98.6
- difluoromethyl: FC(F)C(Br)CCc1cccs1, FC(F)C(Br)[CH]Cc1cccs1 + [H], 99.7